**Geometry (calculated, isolated molecules, Å, at the energy minimum)**

**C[C@H]1C[C@@H](S(=O)(=O)Nc2cccc3ccccc23)O[C@@H](NO)S1, C15H18N2O4S2**

Rotational constants (GHz): 0.284, 0.221, 0.171

41
C[C@H]1C[C@@H](S(=O)(=O)Nc2cccc3ccccc23)O[C@@H](NO)S1 C15H18N2O4S2
C -0.4589 -1.5635 3.0989
C -0.7933 -0.1405 2.6846
C 0.2922 0.4508 1.7953
C -0.0675 1.8573 1.3548
S 1.1993 2.6267 0.3314
O 2.4461 2.3607 0.9677
O 0.7561 3.9518 0.0603
N 1.1672 1.8420 -1.0991
C 1.7025 0.5403 -1.3116
C 3.0528 0.3387 -1.1706
C 3.6071 -0.9374 -1.3981
C 2.8125 -1.9786 -1.7979
C 1.4178 -1.7956 -1.9640
C 0.5804 -2.8646 -2.3668
C -0.7738 -2.6906 -2.4881
C -1.3510 -1.4368 -2.1984
C -0.5684 -0.3776 -1.8144
C 0.8373 -0.5246 -1.7017
O -1.2437 1.9119 0.5819
C -2.4052 1.5515 1.3065
N -3.5770 1.8086 0.5295
O -3.5131 1.0767 -0.6975
S -2.3909 -0.1851 1.8150
H -0.3449 -2.1953 2.2181
H -1.2427 -1.9833 3.7275
H 0.4771 -1.5772 3.6567
H -0.9152 0.4826 3.5751
H 1.2337 0.4910 2.3452
H 0.4284 -0.1882 0.9219
H -0.1462 2.5277 2.2219
H 0.3491 2.0915 -1.6354
H 3.6809 1.1673 -0.8825
H 4.6711 -1.0790 -1.2745
H 3.2371 -2.9541 -1.9938
H 1.0332 -3.8257 -2.5723
H -1.4023 -3.5151 -2.7937
H -2.4218 -1.3071 -2.2637
H -1.0495 0.5541 -1.5529
H -2.4809 2.1875 2.1958
H -3.5410 2.7797 0.2368
H -4.2949 0.5217 -0.6478

**CCOC1(NC(=O)c2ccnnc2)NCCN1, C10H15N5O2**

Rotational constants (GHz): 0.897, 0.250, 0.224

32
CCOC1(NC(=O)c2ccnnc2)NCCN1 C10H15N5O2
C 3.4748 -2.0384 0.2621
C 2.0680 -1.9815 0.8048
O 1.3634 -1.0050 0.0406
C -0.0209 -0.9832 0.2270
N -0.4623 0.2387 -0.4461
C -0.2431 1.4793 0.0404
O 0.2448 1.7040 1.1379
C -0.6680 2.6129 -0.8452
C -0.1066 3.8572 -0.6514
C -0.5291 4.8808 -1.4932
N -1.4459 4.7257 -2.4472
N -2.0098 3.5323 -2.6190
C -1.6305 2.5136 -1.8511
N -0.7034 -2.0893 -0.4254
C -1.5213 -2.7827 0.5769
C -1.7295 -1.6917 1.6146
N -0.4203 -1.0539 1.6024
H 3.9505 -1.0634 0.3455
H 3.4742 -2.3328 -0.7857
H 4.0624 -2.7604 0.8272
H 2.0546 -1.7007 1.8565
H 1.5760 -2.9555 0.7168
H -0.7862 0.1092 -1.3880
H 0.6283 4.0128 0.1246
H -0.1239 5.8793 -1.4113
H -2.1563 1.5889 -2.0505
H -0.0246 -2.6864 -0.8728
H -0.9922 -3.6261 1.0266
H -2.4542 -3.1356 0.1439
H -2.5353 -1.0187 1.3010
H -1.9611 -2.0875 2.6001
H -0.3724 -0.1421 2.0380

**C=CC[C@H](CCC(C)=O)OC(C)=O, C10H16O3**

Rotational constants (GHz): 0.954, 0.575, 0.405

29
C=CC[C@H](CCC(C)=O)OC(C)=O C10H16O3
C 0.3164 3.2757 2.4511
C 0.7973 2.6189 1.3967
C 0.0029 2.3079 0.1666
C -0.1070 0.8203 -0.1383
C -0.7408 0.0284 0.9900
C -0.9882 -1.4297 0.6423
C -2.0163 -1.6126 -0.4569
C -2.0126 -2.9396 -1.1620
O -2.8030 -0.7339 -0.7363
O 1.2485 0.3473 -0.3614
C 1.4445 -0.5281 -1.3584
C 2.9018 -0.8555 -1.4982
O 0.5634 -0.9933 -2.0391
H 0.9328 3.4839 3.3137
H -0.7069 3.6276 2.4743
H 1.8263 2.2782 1.4054
H -1.0083 2.7060 0.2662
H 0.4611 2.7919 -0.6989
H -0.6677 0.6753 -1.0585
H -1.6934 0.5031 1.2277
H -0.1065 0.1022 1.8737
H -1.3731 -1.9626 1.5174
H -0.0686 -1.9441 0.3605
H -2.9111 -3.0475 -1.7613
H -1.9308 -3.7576 -0.4463
H -1.1339 -2.9722 -1.8074
H 3.0429 -1.5324 -2.3327
H 3.4718 0.0581 -1.6512
H 3.2585 -1.3159 -0.5788

**O=[N+]([O-])C/C(=N\O)[N+](=O)[O-], C2H3N3O5**

Rotational constants (GHz): 1.768, 1.208, 0.838

13
O=[N+]([O-])C/C(=N\O)[N+](=O)[O-] C2H3N3O5
O 0.7225 -1.7163 1.0069
N 0.8196 -1.6082 -0.2030
O 1.3421 -2.4021 -0.9601
C 0.2142 -0.3925 -0.8449
C -0.1814 0.6046 0.1804
N -1.3494 0.9491 0.5396
O -2.3210 0.2421 -0.1265
N 0.9116 1.3206 0.8677
O 0.6410 2.0671 1.7818
O 2.0304 1.0825 0.4286
H -0.6585 -0.7397 -1.3885
H 0.9621 -0.0053 -1.5271
H -3.1332 0.5982 0.2449

**NC(=O)C/C=C/CC(=O)O, C6H9NO3**

Rotational constants (GHz): 3.166, 0.622, 0.533

19
NC(=O)C/C=C/CC(=O)O C6H9NO3
N -0.8031 -2.0728 0.4308
C 0.4658 -2.5428 0.4724
O 0.7384 -3.6947 0.7537
C 1.5600 -1.5425 0.0999
C 1.1792 -0.1199 0.3437
C 0.7265 0.6932 -0.6091
C 0.1157 2.0267 -0.3286
C -1.3890 1.9148 -0.2661
O -2.0074 0.8879 -0.1397
O -1.9860 3.1155 -0.3416
H -1.0301 -1.1191 0.2010
H -1.5416 -2.7225 0.6285
H 2.4437 -1.8384 0.6603
H 1.7729 -1.7008 -0.9590
H 1.1836 0.2243 1.3734
H 0.6930 0.3420 -1.6350
H 0.4391 2.4100 0.6415
H 0.3743 2.7809 -1.0703
H -2.9350 2.9584 -0.2556

**CC(C)(C)[C@H]1CC[C@H](C(=O)O)C1, C10H18O2**

Rotational constants (GHz): 1.903, 0.505, 0.463

30
CC(C)(C)[C@H]1CC[C@H](C(=O)O)C1 C10H18O2
C -2.0570 1.1079 1.4644
C -0.7595 0.2993 1.4581
C 0.2868 1.0487 2.2829
C -1.0280 -1.0578 2.1092
C -0.3143 0.0757 0.0025
C 0.0728 1.3172 -0.8033
C 0.6530 0.7316 -2.0887
C 1.4006 -0.5530 -1.6258
C 1.0984 -1.6727 -2.5796
O 0.2757 -2.5385 -2.4257
O 1.8424 -1.5803 -3.7044
C 0.9030 -0.8361 -0.1976
H -2.4250 1.2290 2.4843
H -2.8316 0.6040 0.8838
H -1.9086 2.1024 1.0433
H 0.4494 2.0581 1.9055
H 1.2449 0.5293 2.2972
H -0.0542 1.1348 3.3156
H -1.7428 -1.6359 1.5210
H -0.1138 -1.6441 2.2015
H -1.4426 -0.9239 3.1096
H -1.1588 -0.3965 -0.5150
H -0.7619 1.9890 -0.9979
H 0.8431 1.8809 -0.2721
H 1.3105 1.4133 -2.6231
H -0.1610 0.4629 -2.7643
H 2.4754 -0.3827 -1.6509
H 1.5529 -2.3012 -4.2777
H 1.6879 -0.5734 0.5123
H 0.6626 -1.8881 -0.0654